Computed conformers (gas phase, atoms numbered as in the SMILES, hydrogens last, from a machine-learned potential, ±0.1 kcal/mol)

COc1nc(C(N)=O)cs1:

| conformer | shape | ΔE (kcal/mol) |
| --- | --- | --- |
| 1 | C1-O2-C3-N4 0°; N4-C5-C6-N7 0°; C5-C6-N7-H14 1° | 0.00 |
| 2 | C1-O2-C3-N4 179°; N4-C5-C6-N7 0°; C5-C6-N7-H14 -180° | 2.54 |
| 3 | C1-O2-C3-N4 2°; N4-C5-C6-N7 157°; C5-C6-N7-H14 -173° | 6.04 |

CO[C@](O)(CS)CC(=O)O:

| conformer | shape | ΔE (kcal/mol) |
| --- | --- | --- |
| 1 | C1-O2-C3-O4 -53°; O2-C3-O4-H14 -74°; O2-C3-C5-S6 69°; C3-C5-S6-H17 -64°; O2-C3-C7-C8 52° | 0.00 |
| 2 | C1-O2-C3-O4 -54°; O2-C3-O4-H14 -76°; O2-C3-C5-S6 70°; C3-C5-S6-H17 -63°; O2-C3-C7-C8 -174° | 0.47 |
| 3 | C1-O2-C3-O4 53°; O2-C3-O4-H14 72°; O2-C3-C5-S6 179°; C3-C5-S6-H17 143°; O2-C3-C7-C8 -64°; hydrogen bond O4-H···O9 1.91 Å | 1.32 |
| 4 | C1-O2-C3-O4 57°; O2-C3-O4-H14 70°; O2-C3-C5-S6 -173°; C3-C5-S6-H17 -60°; O2-C3-C7-C8 -51° | 1.59 |
| 5 | C1-O2-C3-O4 179°; O2-C3-O4-H14 73°; O2-C3-C5-S6 176°; C3-C5-S6-H17 -57°; O2-C3-C7-C8 -54°; hydrogen bond O4-H···O9 1.97 Å | 2.89 |

CC#C/C(O)=C/C(=O)CC(F)F:

| conformer | shape | ΔE (kcal/mol) |
| --- | --- | --- |
| 1 | C3-C4-O5-H16 -180°; C4-C6-C7-O8 -1°; C6-C7-C9-C10 134°; C7-C9-C10-F11 -69°; hydrogen bond O5-H···O8 1.65 Å | 0.00 |
| 2 | C3-C4-O5-H16 180°; C4-C6-C7-O8 1°; C6-C7-C9-C10 -136°; C7-C9-C10-F11 69°; hydrogen bond O5-H···O8 1.65 Å | 0.01 |
| 3 | C3-C4-O5-H16 -180°; C4-C6-C7-O8 -1°; C6-C7-C9-C10 145°; C7-C9-C10-F11 -70°; hydrogen bond O5-H···O8 1.65 Å | 0.03 |
| 4 | C3-C4-O5-H16 -180°; C4-C6-C7-O8 0°; C6-C7-C9-C10 70°; C7-C9-C10-F11 -68°; hydrogen bond O5-H···O8 1.66 Å | 1.77 |

CC#C/C(O)=C\C(=O)CC(F)F:

| conformer | shape | ΔE (kcal/mol) |
| --- | --- | --- |
| 1 | C3-C4-O5-H16 1°; C4-C6-C7-O8 1°; C6-C7-C9-C10 162°; C7-C9-C10-F11 -73° | 0.00 |
| 2 | C3-C4-O5-H16 0°; C4-C6-C7-O8 175°; C6-C7-C9-C10 -170°; C7-C9-C10-F11 -169° | 0.00 |
| 3 | C3-C4-O5-H16 0°; C4-C6-C7-O8 -1°; C6-C7-C9-C10 -164°; C7-C9-C10-F11 -170° | 0.02 |

CC(=O)c1[nH]cc2c(C(N)=O)c(F)ncc12:

| conformer | shape | ΔE (kcal/mol) |
| --- | --- | --- |
| 1 | C1-C2-C4-N5 -180°; C7-C8-C9-N10 -180°; C8-C9-N10-H22 -180° | 0.00 |
| 2 | C1-C2-C4-N5 0°; C7-C8-C9-N10 -179°; C8-C9-N10-H22 0° | 2.88 |
| 3 | C1-C2-C4-N5 -179°; C7-C8-C9-N10 -42°; C8-C9-N10-H22 -170° | 6.66 |

N#C[C@](O)(CCF)Cc1ccccc1:

| conformer | shape | ΔE (kcal/mol) |
| --- | --- | --- |
| 1 | C2-C3-O4-H15 -75°; C2-C3-C5-C6 52°; C3-C5-C6-F7 59°; C2-C3-C8-C9 62°; C3-C8-C9-C10 -82° | 0.00 |
| 2 | C2-C3-O4-H15 72°; C2-C3-C5-C6 178°; C3-C5-C6-F7 79°; C2-C3-C8-C9 -65°; C3-C8-C9-C10 -91° | 0.61 |
| 3 | C2-C3-O4-H15 -74°; C2-C3-C5-C6 53°; C3-C5-C6-F7 60°; C2-C3-C8-C9 -60°; C3-C8-C9-C10 93° | 1.05 |
| 4 | C2-C3-O4-H15 70°; C2-C3-C5-C6 -58°; C3-C5-C6-F7 178°; C2-C3-C8-C9 -68°; C3-C8-C9-C10 -91° | 1.97 |
| 5 | C2-C3-O4-H15 63°; C2-C3-C5-C6 166°; C3-C5-C6-F7 71°; C2-C3-C8-C9 60°; C3-C8-C9-C10 97° | 1.97 |